Computed bond dissociation enthalpy by substituent (gas phase, 298.15 K, machine-learned potential, ±0.5 kcal/mol):

| substituent | molecule | product | bond dissociation enthalpy (kcal/mol) |
| --- | --- | --- | --- |
| chloromethyl | NC(O)(CCCl)OC(F)(F)F | N[C](CCCl)OC(F)(F)F + [OH] | 98.1 |
| silyl | NC(O)(C[SiH3])OC(F)(F)F | N[C](C[SiH3])OC(F)(F)F + [OH] | 98.4 |
| H | CC(N)(O)OC(F)(F)F | C[C](N)OC(F)(F)F + [OH] | 98.9 |
| formyl | NC(O)(CC=O)OC(F)(F)F | N[C](CC=O)OC(F)(F)F + [OH] | 99.1 |
| phenyl | NC(O)(Cc1ccccc1)OC(F)(F)F | N[C](Cc1ccccc1)OC(F)(F)F + [OH] | 99.4 |
| hydroxymethyl | NC(O)(CCO)OC(F)(F)F | N[C](CCO)OC(F)(F)F + [OH] | 102.0 |

| substituent | molecule | product | bond dissociation enthalpy (kcal/mol) |
| --- | --- | --- | --- |
| cyano | N#CCCO[N+](=O)[O-] | N#CCC[O] + O=[N+][O-] | 39.8 |
| methylsulfonyl | CS(=O)(=O)CCO[N+](=O)[O-] | CS(=O)(=O)CC[O] + O=[N+][O-] | 40.3 |
| trifluoromethoxy | O=[N+]([O-])OCCOC(F)(F)F | O=[N+][O-] + [O]CCOC(F)(F)F | 40.5 |
| ethynyl | C#CCCO[N+](=O)[O-] | C#CCC[O] + O=[N+][O-] | 40.5 |
| carbamoyl | NC(=O)CCO[N+](=O)[O-] | NC(=O)CC[O] + O=[N+][O-] | 40.5 |
| phenoxy | O=[N+]([O-])OCCOc1ccccc1 | O=[N+][O-] + [O]CCOc1ccccc1 | 40.7 |
| difluoromethyl | O=[N+]([O-])OCCC(F)F | O=[N+][O-] + [O]CCC(F)F | 40.8 |
| hydroxy | O=[N+]([O-])OCCO | O=[N+][O-] + [O]CCO | 40.8 |
| fluoro | O=[N+]([O-])OCCF | O=[N+][O-] + [O]CCF | 40.9 |
| 2-hydroxyethyl | O=[N+]([O-])OCCCCO | O=[N+][O-] + [O]CCCCO | 40.9 |
| carboxy | O=C(O)CCO[N+](=O)[O-] | [O]CCC(=O)O + O=[N+][O-] | 41.0 |
| 4-(trifluoromethyl)phenyl | O=[N+]([O-])OCCc1ccc(C(F)(F)F)cc1 | O=[N+][O-] + [O]CCc1ccc(C(F)(F)F)cc1 | 41.1 |
| carboxymethyl | O=C(O)CCCO[N+](=O)[O-] | [O]CCCC(=O)O + O=[N+][O-] | 41.1 |
| 2-furyl | O=[N+]([O-])OCCc1ccco1 | O=[N+][O-] + [O]CCc1ccco1 | 41.3 |
| propargyl | C#CCCCO[N+](=O)[O-] | C#CCCC[O] + O=[N+][O-] | 41.4 |
| methoxymethyl | COCCCO[N+](=O)[O-] | COCCC[O] + O=[N+][O-] | 41.5 |
| acetyl | CC(=O)CCO[N+](=O)[O-] | CC(=O)CC[O] + O=[N+][O-] | 41.5 |
| tert-butyl | CC(C)(C)CCO[N+](=O)[O-] | CC(C)(C)CC[O] + O=[N+][O-] | 41.8 |
| allyl | C=CCCCO[N+](=O)[O-] | C=CCCC[O] + O=[N+][O-] | 41.8 |
| cyclopropyl | O=[N+]([O-])OCCC1CC1 | O=[N+][O-] + [O]CCC1CC1 | 41.9 |